Computed conformers (gas phase, atoms numbered as in the SMILES, hydrogens last, from a machine-learned potential, ±0.4 kJ/mol):

COCCC(=O)/C=C(\O)C(N)=O:

conformer	shape	ΔE (kJ/mol)
1	C1-O2-C3-C4 -180°; O2-C3-C4-C5 -180°; C3-C4-C5-O6 0°; C4-C5-C7-C8 -180°; C7-C8-O9-H21 0°; hydrogen bond O9-H···O6 1.66 Å	0.00
2	C1-O2-C3-C4 -177°; O2-C3-C4-C5 58°; C3-C4-C5-O6 -125°; C4-C5-C7-C8 -179°; C7-C8-O9-H21 0°; hydrogen bond O9-H···O6 1.65 Å	1.84
3	C1-O2-C3-C4 69°; O2-C3-C4-C5 -85°; C3-C4-C5-O6 -39°; C4-C5-C7-C8 178°; C7-C8-O9-H21 0°; hydrogen bond O9-H···O6 1.64 Å	5.44
4	C1-O2-C3-C4 -77°; O2-C3-C4-C5 -176°; C3-C4-C5-O6 -5°; C4-C5-C7-C8 179°; C7-C8-O9-H21 0°; hydrogen bond O9-H···O6 1.66 Å	6.56

COCCC(=O)/C=C(\O)CCO:

conformer	shape	ΔE (kJ/mol)
1	C1-O2-C3-C4 179°; O2-C3-C4-C5 60°; C3-C4-C5-O6 83°; C4-C5-C7-C8 159°; C7-C8-O9-H21 0°; hydrogen bond O9-H···O6 1.67 Å; hydrogen bond O12-H···O2 2.20 Å	0.00
2	C1-O2-C3-C4 175°; O2-C3-C4-C5 -66°; C3-C4-C5-O6 -55°; C4-C5-C7-C8 179°; C7-C8-O9-H21 0°; hydrogen bond O9-H···O6 1.61 Å	3.70
3	C1-O2-C3-C4 -175°; O2-C3-C4-C5 66°; C3-C4-C5-O6 52°; C4-C5-C7-C8 180°; C7-C8-O9-H21 0°; hydrogen bond O9-H···O6 1.61 Å	3.92
4	C1-O2-C3-C4 -178°; O2-C3-C4-C5 -179°; C3-C4-C5-O6 -93°; C4-C5-C7-C8 -176°; C7-C8-O9-H21 0°; hydrogen bond O9-H···O6 1.61 Å	8.27
5	C1-O2-C3-C4 -178°; O2-C3-C4-C5 -179°; C3-C4-C5-O6 -78°; C4-C5-C7-C8 -177°; C7-C8-O9-H21 -1°; hydrogen bond O9-H···O6 1.63 Å	10.56